# Calculated conformers (isolated molecules, atoms numbered as in the SMILES, hydrogens last, ±0.004 eV)

## C#C[C@]12CC[C@](NC=C)(C(F)(F)F)S[C@@H](P(C)C)C[C@@H]1CCCO2

conformer	shape	energy above the lowest (eV)
1	C5-C6-N7-C8 166°; C6-N7-C8-C9 -151°; C5-C6-C10-F11 55°; S14-C15-P16-C17 -56°; C2 on C3 axial; C4 on C3 equatorial; C19 on C20 equatorial	0.000
2	C5-C6-N7-C8 -178°; C6-N7-C8-C9 153°; C5-C6-C10-F11 60°; S14-C15-P16-C17 46°; C2 on C3 axial; C4 on C3 equatorial; C19 on C20 equatorial	0.020
3	C5-C6-N7-C8 -49°; C6-N7-C8-C9 -144°; C5-C6-C10-F11 169°; S14-C15-P16-C17 -60°; C2 on C3 axial; C4 on C3 equatorial; C19 on C20 equatorial	0.022
4	C5-C6-N7-C8 61°; C6-N7-C8-C9 149°; C5-C6-C10-F11 48°; S14-C15-P16-C17 63°; C2 on C3 axial; C4 on C3 equatorial; C19 on C20 equatorial	0.036
5	C5-C6-N7-C8 -48°; C6-N7-C8-C9 -149°; C5-C6-C10-F11 178°; S14-C15-P16-C17 -56°; C2 on C3 axial; C4 on C3 equatorial; C19 on C20 equatorial	0.077

## C#C[C@]12CC[C@@](NC=C)(C(F)(F)F)S[C@H](P(C)C)C[C@H]1CCCO2

conformer	shape	energy above the lowest (eV)
1	C5-C6-N7-C8 -63°; C6-N7-C8-C9 -149°; C5-C6-C10-F11 -50°; S14-C15-P16-C17 59°; C2 on C3 axial; C4 on C3 equatorial; C19 on C20 axial	0.000
2	C5-C6-N7-C8 -63°; C6-N7-C8-C9 4°; C5-C6-C10-F11 -171°; S14-C15-P16-C17 177°; C2 on C3 axial; C4 on C3 equatorial; C19 on C20 axial	0.076
3	C5-C6-N7-C8 -160°; C6-N7-C8-C9 152°; C5-C6-C10-F11 62°; S14-C15-P16-C17 178°; C2 on C3 axial; C4 on C3 equatorial; C19 on C20 axial	0.097
4	C5-C6-N7-C8 178°; C6-N7-C8-C9 -154°; C5-C6-C10-F11 -51°; S14-C15-P16-C17 65°; C2 on C3 axial; C4 on C3 equatorial; C19 on C20 axial	0.152
5	C5-C6-N7-C8 60°; C6-N7-C8-C9 148°; C5-C6-C10-F11 -57°; S14-C15-P16-C17 178°; C2 on C3 axial; C4 on C3 equatorial; C19 on C20 axial	0.207

## O=C[C@H](F)/C=C/C1CC1

conformer	shape	energy above the lowest (eV)
1	O1-C2-C3-F4 -161°; C2-C3-C5-C6 116°; C5-C6-C7-C8 -88°	0.000
2	O1-C2-C3-F4 -159°; C2-C3-C5-C6 -112°; C5-C6-C7-C8 -83°	0.016
3	O1-C2-C3-F4 -159°; C2-C3-C5-C6 114°; C5-C6-C7-C8 36°	0.018
4	O1-C2-C3-F4 -150°; C2-C3-C5-C6 -116°; C5-C6-C7-C8 91°	0.021
5	O1-C2-C3-F4 9°; C2-C3-C5-C6 -112°; C5-C6-C7-C8 38°	0.069

## O=C[C@H](F)/C=C\C1CC1

conformer	shape	energy above the lowest (eV)
1	O1-C2-C3-F4 6°; C2-C3-C5-C6 -100°; C5-C6-C7-C8 142°	0.000
2	O1-C2-C3-F4 176°; C2-C3-C5-C6 148°; C5-C6-C7-C8 147°	0.002
3	O1-C2-C3-F4 -161°; C2-C3-C5-C6 -92°; C5-C6-C7-C8 -72°	0.021
4	O1-C2-C3-F4 -164°; C2-C3-C5-C6 -112°; C5-C6-C7-C8 46°	0.023

## C=CCCCCNC(C)=O

conformer	shape	energy above the lowest (eV)
1	C1-C2-C3-C4 121°; C2-C3-C4-C5 -64°; C3-C4-C5-C6 -179°; C4-C5-C6-N7 63°; C5-C6-N7-C8 -100°	0.000
2	C1-C2-C3-C4 118°; C2-C3-C4-C5 180°; C3-C4-C5-C6 -179°; C4-C5-C6-N7 178°; C5-C6-N7-C8 -80°	0.001
3	C1-C2-C3-C4 117°; C2-C3-C4-C5 179°; C3-C4-C5-C6 178°; C4-C5-C6-N7 63°; C5-C6-N7-C8 81°	0.003
4	C1-C2-C3-C4 1°; C2-C3-C4-C5 179°; C3-C4-C5-C6 179°; C4-C5-C6-N7 -179°; C5-C6-N7-C8 81°	0.012
5	C1-C2-C3-C4 -114°; C2-C3-C4-C5 -64°; C3-C4-C5-C6 -177°; C4-C5-C6-N7 62°; C5-C6-N7-C8 80°	0.028

## CCc1cccc(CCOC)c1

conformer	shape	energy above the lowest (eV)
1	C1-C2-C3-C4 -86°; C6-C7-C8-C9 92°; C7-C8-C9-O10 179°; C8-C9-O10-C11 179°	0.000
2	C1-C2-C3-C4 -95°; C6-C7-C8-C9 -93°; C7-C8-C9-O10 -180°; C8-C9-O10-C11 -180°	0.001
3	C1-C2-C3-C4 -91°; C6-C7-C8-C9 102°; C7-C8-C9-O10 69°; C8-C9-O10-C11 -175°	0.011
4	C1-C2-C3-C4 -85°; C6-C7-C8-C9 -99°; C7-C8-C9-O10 -69°; C8-C9-O10-C11 175°	0.015
5	C1-C2-C3-C4 -89°; C6-C7-C8-C9 -76°; C7-C8-C9-O10 70°; C8-C9-O10-C11 -174°	0.019